Computed heats of reaction (isolated molecules, 298.15 K, from a machine-learned potential, ±3 kJ/mol)

reaction	type	heat of reaction (kJ/mol)	ΔG (kJ/mol)
CCc1cscc1C(=O)O -> CCc1ccsc1 + O=C=O	loss of carbon dioxide	-14.7	-61.7
CCc1cscc1C(=O)O + ClCl -> CCc1c(C(=O)O)csc1Cl + Cl	chlorination of the aromatic ring	-107.9	-106.5
CCc1cscc1C(=O)O + CO -> CCc1cscc1C(=O)OC + O	esterification with methanol	-20.1	-15.0
CCc1cscc1C(=O)O + O[N+](=O)[O-] -> CCc1c(C(=O)O)csc1[N+](=O)[O-] + O	nitration of the aromatic ring with nitric acid	-104.4	-98.6
CCc1cscc1C(=O)O + C -> CCc1cscc1C + O=CO	exchange of groups with methane	43.1	32.1
CCc1cscc1C(=O)O + ClCl -> O=C(O)c1cscc1CCCl + Cl	chlorination of a saturated carbon	-123.1	-120.4
CCc1cscc1C(=O)O + C -> CC + Cc1cscc1C(=O)O	exchange of groups with methane	10.1	5.4
CCc1cscc1C(=O)O + ClCl -> CC(Cl)c1cscc1C(=O)O + Cl	chlorination of a saturated carbon	-125.7	-122.0
CCc1cscc1C(C)(C)C + O[N+](=O)[O-] -> CCc1c(C(C)(C)C)csc1[N+](=O)[O-] + O	nitration of the aromatic ring with nitric acid	-114.4	-106.0
CCc1cscc1C(C)(C)C + ClCl -> CCc1csc(Cl)c1C(C)(C)C + Cl	chlorination of the aromatic ring	-87.2	-83.5
CCc1cscc1C(C)(C)C + C -> CC(C)C + CCc1cscc1C	exchange of groups with methane	4.3	-7.4
CCc1cscc1C(C)(C)C + ClCl -> CCc1c(C(C)(C)C)csc1Cl + Cl	chlorination of the aromatic ring	-113.3	-109.9
CCc1cscc1C(C)(C)C + O[N+](=O)[O-] -> CCc1csc([N+](=O)[O-])c1C(C)(C)C + O	nitration of the aromatic ring with nitric acid	-78.6	-70.6
CCc1cscc1C(C)(C)C + ClCl -> CC(Cl)c1cscc1C(C)(C)C + Cl	chlorination of a saturated carbon	-126.6	-123.0
CCc1cscc1C(C)(C)C + ClCl -> CCc1cscc1C(C)(C)CCl + Cl	chlorination of a saturated carbon	-120.6	-116.4
CCc1cscc1C(F)(F)F + ClCl -> FC(F)(F)c1cscc1CCCl + Cl	chlorination of a saturated carbon	-120.3	-117.1
CCc1cscc1C(F)(F)F + ClCl -> CC(Cl)c1cscc1C(F)(F)F + Cl	chlorination of a saturated carbon	-121.8	-118.5
CCc1cscc1C(F)(F)F + C -> CCc1cscc1C + FC(F)F	exchange of groups with methane	22.0	12.8
CCc1cscc1C(F)(F)F + ClCl -> CCc1csc(Cl)c1C(F)(F)F + Cl	chlorination of the aromatic ring	-91.0	-87.4
CCc1cscc1C(F)(F)F + ClCl -> CCc1c(C(F)(F)F)csc1Cl + Cl	chlorination of the aromatic ring	-108.8	-106.7
CCc1cscc1C(F)(F)F + C -> CC + Cc1cscc1C(F)(F)F	exchange of groups with methane	8.4	3.7
CCc1cscc1C(F)(F)F + O[N+](=O)[O-] -> CCc1csc([N+](=O)[O-])c1C(F)(F)F + O	nitration of the aromatic ring with nitric acid	-75.6	-67.1
CCc1cscc1C(F)(F)F + O[N+](=O)[O-] -> CCc1c(C(F)(F)F)csc1[N+](=O)[O-] + O	nitration of the aromatic ring with nitric acid	-105.7	-98.5
CCc1cscc1C(N)=O + C -> CCc1cscc1C + NC=O	exchange of groups with methane	35.0	22.7
CCc1cscc1C(N)=O + ClCl -> CCc1csc(Cl)c1C(N)=O + Cl	chlorination of the aromatic ring	-102.2	-100.0
CCc1cscc1C(N)=O + O -> CCc1cscc1C(=O)O + N	hydrolysis of the C(=O)-N bond	-1.1	0.0
CCc1cscc1C(N)=O + ClCl -> CCc1c(C(N)=O)csc1Cl + Cl	chlorination of the aromatic ring	-109.1	-107.1
CCc1cscc1C(N)=O + O[N+](=O)[O-] -> CCc1csc([N+](=O)[O-])c1C(N)=O + O	nitration of the aromatic ring with nitric acid	-96.5	-90.5
CCc1cscc1C(N)=O + O[N+](=O)[O-] -> CCc1c(C(N)=O)csc1[N+](=O)[O-] + O	nitration of the aromatic ring with nitric acid	-106.8	-100.0
CCc1cscc1C(N)=O + ClCl -> CC(Cl)c1cscc1C(N)=O + Cl	chlorination of a saturated carbon	-127.3	-123.4
CCc1cscc1C(N)=O + ClCl -> NC(=O)c1cscc1CCCl + Cl	chlorination of a saturated carbon	-125.0	-121.6
CCc1cscc1C1CC1 + O[N+](=O)[O-] -> CCc1c(C2CC2)csc1[N+](=O)[O-] + O	nitration of the aromatic ring with nitric acid	-114.9	-108.0
CCc1cscc1C1CC1 + [H][H] -> CCCc1cscc1CC	opening of the three-membered ring with hydrogen	-148.7	-116.3
CCc1cscc1C1CC1 + O[N+](=O)[O-] -> CCc1csc([N+](=O)[O-])c1C1CC1 + O	nitration of the aromatic ring with nitric acid	-104.8	-97.7
CCc1cscc1C1CC1 + C -> CC + Cc1cscc1C1CC1	exchange of groups with methane	10.3	5.9
CCc1cscc1C1CC1 + ClCl -> CCc1c(C2CC2)csc1Cl + Cl	chlorination of the aromatic ring	-111.2	-109.7
CCc1cscc1C1CC1 + ClCl -> CCc1csc(Cl)c1C1CC1 + Cl	chlorination of the aromatic ring	-106.4	-103.5
CCc1cscc1C1CC1 + ClCl -> CCc1cscc1C1(Cl)CC1 + Cl	chlorination of a saturated carbon	-120.5	-116.3
CCc1cscc1C1CC1 + [H][H] -> CCc1cscc1C(C)C	opening of the three-membered ring with hydrogen	-150.9	-116.6
CCc1cscc1CN + O[N+](=O)[O-] -> CCc1c(CN)csc1[N+](=O)[O-] + O	nitration of the aromatic ring with nitric acid	-115.2	-108.0
CCc1cscc1CN + ClCl -> CCc1csc(Cl)c1CN + Cl	chlorination of the aromatic ring	-110.0	-108.4
CCc1cscc1CN + C -> CCc1cscc1C + CN	exchange of groups with methane	16.5	7.3
CCc1cscc1CN + ClCl -> CC(Cl)c1cscc1CN + Cl	chlorination of a saturated carbon	-127.7	-124.0
CCc1cscc1CN + ClCl -> CCc1c(CN)csc1Cl + Cl	chlorination of the aromatic ring	-112.6	-109.9
CCc1cscc1CN + ClCl -> CCc1cscc1C(N)Cl + Cl	chlorination of a saturated carbon	-142.6	-138.7
CCc1cscc1CN + O[N+](=O)[O-] -> CCc1csc([N+](=O)[O-])c1CN + O	nitration of the aromatic ring with nitric acid	-114.2	-107.3
CCc1cscc1CO + ClCl -> CC(Cl)c1cscc1CO + Cl	chlorination of a saturated carbon	-128.5	-122.9
CCc1cscc1CO + O[N+](=O)[O-] -> CCc1c(CO)csc1[N+](=O)[O-] + O	nitration of the aromatic ring with nitric acid	-113.0	-105.2
CCc1cscc1CO + C -> CCc1cscc1C + CO	exchange of groups with methane	20.3	11.4
CCc1cscc1CO + ClCl -> OCc1cscc1CCCl + Cl	chlorination of a saturated carbon	-122.9	-118.9
CCc1cscc1CO + ClCl -> CCc1csc(Cl)c1CO + Cl	chlorination of the aromatic ring	-109.3	-107.2
CCc1cscc1CO -> CCc1cscc1C=O + [H][H]	loss of hydrogen from the alcohol	57.3	23.1
CCc1cscc1CO + ClCl -> CCc1c(CO)csc1Cl + Cl	chlorination of the aromatic ring	-111.9	-109.3
CCc1cscc1CO + O[N+](=O)[O-] -> CCc1csc([N+](=O)[O-])c1CO + O	nitration of the aromatic ring with nitric acid	-117.1	-107.5
CCc1cscc1Cl + O[N+](=O)[O-] -> CCc1csc([N+](=O)[O-])c1Cl + O	nitration of the aromatic ring with nitric acid	-95.3	-89.4
CCc1cscc1Cl + ClCl -> ClCCc1cscc1Cl + Cl	chlorination of a saturated carbon	-119.7	-116.8
CCc1cscc1Cl + ClCl -> CC(Cl)c1cscc1Cl + Cl	chlorination of a saturated carbon	-118.8	-115.8
CCc1cscc1Cl + ClCl -> CCc1csc(Cl)c1Cl + Cl	chlorination of the aromatic ring	-103.8	-102.0
CCc1cscc1Cl + ClCl -> CCc1c(Cl)csc1Cl + Cl	chlorination of the aromatic ring	-108.3	-106.8
CCc1cscc1Cl + O[N+](=O)[O-] -> CCc1c(Cl)csc1[N+](=O)[O-] + O	nitration of the aromatic ring with nitric acid	-107.7	-101.3
CCc1cscc1Cl + C -> CC + Cc1cscc1Cl	exchange of groups with methane	10.5	6.3
CCc1cscc1N + ClCl -> CCc1csc(Cl)c1N + Cl	chlorination of the aromatic ring	-113.9	-112.2
CCc1cscc1N + ClCl -> Nc1cscc1CCCl + Cl	chlorination of a saturated carbon	-123.7	-119.8
CCc1cscc1N + ClCl -> CC(Cl)c1cscc1N + Cl	chlorination of a saturated carbon	-134.7	-130.2
CCc1cscc1N + C -> CC + Cc1cscc1N	exchange of groups with methane	8.6	4.7
CCc1cscc1N + O[N+](=O)[O-] -> CCc1csc([N+](=O)[O-])c1N + O	nitration of the aromatic ring with nitric acid	-142.3	-134.6
CCc1cscc1N + ClCl -> CCc1c(N)csc1Cl + Cl	chlorination of the aromatic ring	-111.7	-110.5
CCc1cscc1N + O[N+](=O)[O-] -> CCc1c(N)csc1[N+](=O)[O-] + O	nitration of the aromatic ring with nitric acid	-115.7	-109.3
CCc1cscc1N(C)C + C -> CC + Cc1cscc1N(C)C	exchange of groups with methane	7.8	5.0
CCc1cscc1N(C)C + ClCl -> CC(Cl)c1cscc1N(C)C + Cl	chlorination of a saturated carbon	-129.8	-125.8
CCc1cscc1N(C)C + ClCl -> CCc1cscc1N(C)CCl + Cl	chlorination of a saturated carbon	-139.7	-135.9
CCc1cscc1N(C)C + ClCl -> CCc1c(N(C)C)csc1Cl + Cl	chlorination of the aromatic ring	-112.5	-108.6
CCc1cscc1N(C)C + O[N+](=O)[O-] -> CCc1c(N(C)C)csc1[N+](=O)[O-] + O	nitration of the aromatic ring with nitric acid	-115.6	-106.8
CCc1cscc1N(C)C + O[N+](=O)[O-] -> CCc1csc([N+](=O)[O-])c1N(C)C + O	nitration of the aromatic ring with nitric acid	-101.5	-97.0
CCc1cscc1N(C)C + ClCl -> CCc1csc(Cl)c1N(C)C + Cl	chlorination of the aromatic ring	-101.6	-101.3
CCc1cscc1NC(C)=O + C -> CC + CCc1cscc1NC=O	exchange of groups with methane	36.3	35.8
CCc1cscc1NC(C)=O + ClCl -> CCc1c(NC(C)=O)csc1Cl + Cl	chlorination of the aromatic ring	-109.4	-108.2
CCc1cscc1NC(C)=O + ClCl -> CCc1cscc1NC(=O)CCl + Cl	chlorination of a saturated carbon	-113.9	-108.7
CCc1cscc1NC(C)=O + C -> CC + CC(=O)Nc1cscc1C	exchange of groups with methane	10.0	5.7
CCc1cscc1NC(C)=O + O[N+](=O)[O-] -> CCc1csc([N+](=O)[O-])c1NC(C)=O + O	nitration of the aromatic ring with nitric acid	-113.1	-105.4
CCc1cscc1NC(C)=O + ClCl -> CC(=O)Nc1cscc1C(C)Cl + Cl	chlorination of a saturated carbon	-131.0	-126.8
CCc1cscc1NC(C)=O + O -> CC(=O)O + CCc1cscc1N	hydrolysis of the C(=O)-N bond	15.7	9.5
CCc1cscc1NC(C)=O + O[N+](=O)[O-] -> CCc1c(NC(C)=O)csc1[N+](=O)[O-] + O	nitration of the aromatic ring with nitric acid	-111.6	-105.6
CCc1cscc1OC(C)=O + O -> CC(=O)O + CCc1cscc1O	hydrolysis of the C(=O)-O bond	-3.0	-9.0
CCc1cscc1OC(C)=O + ClCl -> CC(=O)Oc1cscc1CCCl + Cl	chlorination of a saturated carbon	-121.0	-118.8
CCc1cscc1OC(C)=O + ClCl -> CCc1csc(Cl)c1OC(C)=O + Cl	chlorination of the aromatic ring	-104.0	-102.7
CCc1cscc1OC(C)=O + ClCl -> CCc1c(OC(C)=O)csc1Cl + Cl	chlorination of the aromatic ring	-109.5	-107.6
CCc1cscc1OC(C)=O + O[N+](=O)[O-] -> CCc1c(OC(C)=O)csc1[N+](=O)[O-] + O	nitration of the aromatic ring with nitric acid	-110.7	-103.8
CCc1cscc1OC(C)=O + O[N+](=O)[O-] -> CCc1csc([N+](=O)[O-])c1OC(C)=O + O	nitration of the aromatic ring with nitric acid	-106.6	-99.4
CCc1cscc1OC(C)=O + C -> CC + CCc1cscc1OC=O	exchange of groups with methane	42.2	41.4
CCc1cscc1OC(C)=O + ClCl -> CC(=O)Oc1cscc1C(C)Cl + Cl	chlorination of a saturated carbon	-122.5	-118.2